Computed conformers of CN(C)/C=C(/O)CP(C)C (isolated molecules, atoms numbered as in the SMILES, hydrogens last, from a machine-learned potential, ±0.004 eV)

conformer  shape                                                                       relative energy (eV)
1          C1-N2-C4-C5 -125°; C4-C5-O6-H18 -159°; C4-C5-C7-P8 120°; C5-C7-P8-C9 -175°  0.000
2          C1-N2-C4-C5 -133°; C4-C5-O6-H18 0°; C4-C5-C7-P8 99°; C5-C7-P8-C9 -51°       0.015
3          C1-N2-C4-C5 100°; C4-C5-O6-H18 -1°; C4-C5-C7-P8 -97°; C5-C7-P8-C9 -78°      0.018
4          C1-N2-C4-C5 128°; C4-C5-O6-H18 0°; C4-C5-C7-P8 -109°; C5-C7-P8-C9 172°      0.034